## Calculated enthalpies of homolysis of OCc1nnccc1CCc1noc(C(O)c2csnn2)c1F (isolated molecules, 298.15 K, from a machine-learned potential, ±0.8 kcal/mol)

| bond | radicals formed | enthalpy of homolysis (kcal/mol) |
| --- | --- | --- |
| C-O | [OH] + [CH2]c1nnccc1CCc1noc(C(O)c2csnn2)c1F | 84.3 |
| C-C | [CH2]O + OC(c1csnn1)c1onc(CCc2[c]nncc2)c1F | 98.5 |
| C-C | OCc1[c]ccnn1 + [CH2]Cc1noc(C(O)c2csnn2)c1F | 105.5 |
| C-C | [CH2]c1ccnnc1CO + [CH2]c1noc(C(O)c2csnn2)c1F | 72.5 |
| C-C | [CH2]Cc1ccnnc1CO + OC(c1csnn1)c1on[c]c1F | 114.0 |
| C-C | OCc1nnccc1CCc1no[c]c1F + O[CH]c1csnn1 | 97.4 |
| C-O | OCc1nnccc1CCc1noc([CH]c2csnn2)c1F + [OH] | 76.0 |
| C-C | O[CH]c1onc(CCc2ccnnc2CO)c1F + [c]1csnn1 | 93.7 |
| C-F | OCc1nnccc1CCc1[c]c(C(O)c2csnn2)on1 + [F] | 126.6 |
| O-H | [O]Cc1nnccc1CCc1noc(C(O)c2csnn2)c1F + [H] | 106.8 |
| C-H | O[CH]c1nnccc1CCc1noc(C(O)c2csnn2)c1F + [H] | 82.4 |
| C-H | OCc1nn[c]cc1CCc1noc(C(O)c2csnn2)c1F + [H] | 106.6 |
| C-H | OCc1nnc[c]c1CCc1noc(C(O)c2csnn2)c1F + [H] | 111.2 |
| C-H | OCc1nnccc1[CH]Cc1noc(C(O)c2csnn2)c1F + [H] | 92.6 |
| C-H | OCc1nnccc1C[CH]c1noc(C(O)c2csnn2)c1F + [H] | 94.4 |
| C-H | OCc1nnccc1CCc1noc([C](O)c2csnn2)c1F + [H] | 75.5 |
| O-H | [O]C(c1csnn1)c1onc(CCc2ccnnc2CO)c1F + [H] | 110.1 |
| C-H | OCc1nnccc1CCc1noc(C(O)c2[c]snn2)c1F + [H] | 120.6 |